Conformers (calculated, gas phase, atoms numbered as in the SMILES, hydrogens last, ±0.1 kcal/mol)

CC#C[C@H]1CCC=C1CO:

| conformer | shape | energy above the lowest (kcal/mol) |
| --- | --- | --- |
| 1 | C7-C8-C9-O10 -132°; C8-C9-O10-H22 -71° | 0.00 |
| 2 | C7-C8-C9-O10 -120°; C8-C9-O10-H22 59° | 0.47 |
| 3 | C7-C8-C9-O10 -4°; C8-C9-O10-H22 -58° | 0.61 |
| 4 | C7-C8-C9-O10 -126°; C8-C9-O10-H22 -167° | 1.25 |
| 5 | C7-C8-C9-O10 105°; C8-C9-O10-H22 163° | 3.69 |

CC#C[C@H]1CCC=C1c1ccc(Cl)cc1:

| conformer | shape | energy above the lowest (kcal/mol) |
| --- | --- | --- |
| 1 | C7-C8-C9-C10 164° | 0.00 |
| 2 | C7-C8-C9-C10 168° | 0.03 |
| 3 | C7-C8-C9-C10 28° | 0.12 |